# Conformers of CS(=O)(=O)c1cc(Oc2ccccc2)on1, calculated (isolated molecules, atoms numbered as in the SMILES, hydrogens last, ±0.004 eV)

conformer  shape                                                   ΔE (eV)
1          C1-S2-C5-C6 -177°; C6-C7-O8-C9 3°; C7-O8-C9-C10 80°     0.000
2          C1-S2-C5-C6 -175°; C6-C7-O8-C9 -2°; C7-O8-C9-C10 -83°   0.000
3          C1-S2-C5-C6 -179°; C6-C7-O8-C9 136°; C7-O8-C9-C10 153°  0.053